Computed positions (Å) and forces (eV/Å, ±0.009), a distorted molecule. Atoms in the order of the SMILES, hydrogens last

**C#C[C@H](O)Cc1ccccc1**

Energy above the relaxed shape: 0.461 eV

{"atoms": ["C", "C", "C", "O", "C", "C", "C", "C", "C", "C", "C", "H", "H", "H", "H", "H", "H", "H", "H", "H", "H"],
 "positions": [[-2.99, 0.153, 1.269], [-2.508, 0.226, 0.166], [-1.891, 0.312, -1.166], [-1.702, -0.97, -1.735], [-0.58, 1.117, -1.128], [0.502, 0.465, -0.209], [0.646, 0.723, 1.04], [1.612, 0.067, 1.794], [2.435, -0.886, 1.201], [2.289, -1.173, -0.151], [1.324, -0.511, -0.904], [-3.421, 0.082, 2.236], [-2.585, 0.82, -1.834], [-1.134, -1.469, -1.14], [-0.25, 1.233, -2.161], [-0.796, 2.107, -0.726], [0.004, 1.459, 1.506], [1.724, 0.3, 2.844], [3.186, -1.395, 1.787], [2.929, -1.907, -0.622], [1.221, -0.728, -1.96]],
 "forces": [[0.002, -0.002, -0.003], [0.007, 0.013, -0.03], [0.127, 0.059, 0.076], [0.001, -0.052, -0.006], [0.388, -0.07, 1.272], [-0.997, -1.8, -8.512], [0.242, 1.352, 4.975], [0.727, -0.545, 0.405], [-0.224, 0.395, 0.586], [-0.253, -0.015, -0.787], [0.005, 0.535, 1.739], [-0.011, -0.004, 0.016], [0.001, -0.001, -0.011], [0.004, -0.006, -0.005], [0.243, -0.125, 0.147], [-0.125, 0.077, -0.096], [0.03, 0.006, 0.129], [0.017, -0.029, -0.024], [-0.007, 0.009, 0.014], [0.015, -0.007, 0.024], [-0.194, 0.208, 0.092]]}